# Reaction enthalpies from bond strengths, computed (isolated molecules, 298.15 K, bond dissociation enthalpies in kJ/mol, ±2 kJ/mol)

CN(C)c1cnc2c(c1)CC([N+](=O)[O-])OC2NCc1ccccc1 + Cl (hydrogen chloride) → Clc1ccccc1 (chlorobenzene) + CNC1OC([N+](=O)[O-])Cc2cc(N(C)C)cnc21: ΔH 43.9 kJ/mol
  broken: C-C in CN(C)c1cnc2c(c1)CC([N+](=O)[O-])OC2NCc1ccccc1 409.0, Cl-H in Cl (hydrogen chloride) 431.1
  formed: C-Cl in Clc1ccccc1 (chlorobenzene) 405.4, C-H in CNC1OC([N+](=O)[O-])Cc2cc(N(C)C)cnc21 390.8

CN(C)c1cncnn1 + N (ammonia) → CN (methylamine) + CNc1cncnn1: ΔH 19.9 kJ/mol
  broken: C-N in CN(C)c1cncnn1 316.8, N-H in N (ammonia) 448.6
  formed: C-N in CN (methylamine) 352.4, N-H in CNc1cncnn1 393.1

CN(C)c1cnnc(C(N)=O)c1 + Cl (hydrogen chloride) → NC(=O)Cl + CN(C)c1ccnnc1: ΔH 51.8 kJ/mol
  broken: C-C in CN(C)c1cnnc(C(N)=O)c1 427.9, Cl-H in Cl (hydrogen chloride) 431.1
  formed: C-Cl in NC(=O)Cl 353.2, C-H in CN(C)c1ccnnc1 454.0